A distorted molecule, calculated positions (Å) and forces (kcal/mol/Å, ±0.2). Atoms in the order of the SMILES, hydrogens last

CC(=O)C/C=C\OCC(=O)O:

Energy above the relaxed shape: 234.3 kcal/mol

21
positions, forces
C 0.307 -3.076 -0.333 -133.6 -167.4 -77.4
C 0.233 -1.698 -0.201 73.4 130.1 -94.1
O 0.163 -0.913 -1.285 -6.2 -85.1 124.8
C 0.786 -1.223 1.144 -165.3 2.6 1.5
C 1.154 0.109 1.236 32.7 229.7 14.8
C 0.452 1.373 1.047 -86.8 -276.1 -28.0
O -0.931 1.028 0.437 75.2 60.3 25.0
C -1.438 2.247 -0.272 -185.5 -122.3 519.6
C -0.870 2.548 -1.274 129.9 89.8 -541.7
O -1.377 3.464 -1.926 34.1 19.3 28.0
O -0.237 1.529 -2.303 -11.8 -16.1 181.4
H 1.170 -3.635 -0.492 54.5 2.2 12.0
H -0.344 -3.777 0.387 32.2 45.5 -24.2
H -0.171 -3.520 -1.494 19.2 41.8 72.6
H 1.377 -1.794 1.751 33.6 -54.3 15.5
H -0.374 -1.257 1.757 64.9 -1.8 -29.3
H 2.165 0.523 1.574 -20.7 -39.8 -5.9
H 0.957 2.198 0.932 42.9 111.1 -13.0
H -1.308 3.072 0.604 -2.7 -25.8 -48.2
H -2.519 2.045 -0.034 14.4 12.0 -44.4
H -0.141 0.736 -1.467 5.7 44.3 -89.1